Reaction enthalpies from bond strengths (calculated, gas phase, 298.15 K, bond dissociation enthalpies in kJ/mol, machine-learned potential, ±3 kJ/mol)

CC(C)(C)c1nc2ccc(Cl)cc2[nH]1 + methane, C → Cc1nc2ccc(Cl)cc2[nH]1 + isobutane, CC(C)C
Broken: C-C in CC(C)(C)c1nc2ccc(Cl)cc2[nH]1 446.3, C-H in methane, C 438.0
Formed: C-C in Cc1nc2ccc(Cl)cc2[nH]1 461.4, C-H in isobutane, CC(C)C 404.9
ΔH = 884.3 - 866.3 = 18.0 kJ/mol

CC(C)(C)c1nc2ccc(N)cc2[nH]1 + water, O → Nc1ccc2nc(O)[nH]c2c1 + isobutane, CC(C)C
Broken: C-C in CC(C)(C)c1nc2ccc(N)cc2[nH]1 443.2, O-H in water, O 496.4
Formed: C-O in Nc1ccc2nc(O)[nH]c2c1 502.9, C-H in isobutane, CC(C)C 404.9
ΔH = 939.6 - 907.8 = 31.8 kJ/mol